Bond dissociation enthalpy by substituent (computed, gas phase, 298.15 K, ±0.02 eV)

| substituent | molecule | product | bond dissociation enthalpy (eV) |
| --- | --- | --- | --- |
| formyl | O=CN1CCC(c2ccccc2)CC1=O | O=CN1CCC(c2ccccc2)[CH]C1=O + [H] | 3.996 |
| carboxy | O=C(O)N1CCC(c2ccccc2)CC1=O | O=C(O)N1CCC(c2ccccc2)[CH]C1=O + [H] | 4.001 |
| methylsulfonyl | CS(=O)(=O)N1CCC(c2ccccc2)CC1=O | CS(=O)(=O)N1CCC(c2ccccc2)[CH]C1=O + [H] | 4.030 |
| trifluoromethyl | O=C1CC(c2ccccc2)CCN1C(F)(F)F | O=C1[CH]C(c2ccccc2)CCN1C(F)(F)F + [H] | 4.039 |
| isopropyl | CC(C)N1CCC(c2ccccc2)CC1=O | CC(C)N1CCC(c2ccccc2)[CH]C1=O + [H] | 4.053 |
| cyclopropyl | O=C1CC(c2ccccc2)CCN1C1CC1 | O=C1[CH]C(c2ccccc2)CCN1C1CC1 + [H] | 4.055 |
| nitro | O=C1CC(c2ccccc2)CCN1[N+](=O)[O-] | O=C1[CH]C(c2ccccc2)CCN1[N+](=O)[O-] + [H] | 4.058 |
| acetamido | CC(=O)NN1CCC(c2ccccc2)CC1=O | CC(=O)NN1CCC(c2ccccc2)[CH]C1=O + [H] | 4.061 |
| methyl | CN1CCC(c2ccccc2)CC1=O | CN1CCC(c2ccccc2)[CH]C1=O + [H] | 4.068 |
| dimethylamino | CN(C)N1CCC(c2ccccc2)CC1=O | CN(C)N1CCC(c2ccccc2)[CH]C1=O + [H] | 4.069 |
| acetoxy | CC(=O)ON1CCC(c2ccccc2)CC1=O | CC(=O)ON1CCC(c2ccccc2)[CH]C1=O + [H] | 4.100 |
| H | O=C1CC(c2ccccc2)CCN1 | O=C1[CH]C(c2ccccc2)CCN1 + [H] | 4.100 |

| substituent | molecule | product | bond dissociation enthalpy (eV) |
| --- | --- | --- | --- |
| acetyl | CC(=O)CNS(=O)(=O)CS | CC(=O)[CH]NS(=O)(=O)CS + [H] | 3.611 |
| phenyl | O=S(=O)(CS)NCc1ccccc1 | O=S(=O)(CS)N[CH]c1ccccc1 + [H] | 3.686 |
| carboxy | O=C(O)CNS(=O)(=O)CS | O=C(O)[CH]NS(=O)(=O)CS + [H] | 3.738 |
| cyano | N#CCNS(=O)(=O)CS | N#C[CH]NS(=O)(=O)CS + [H] | 3.852 |
| methylsulfonyl | CS(=O)(=O)CNS(=O)(=O)CS | CS(=O)(=O)[CH]NS(=O)(=O)CS + [H] | 4.074 |
| methyl | CCNS(=O)(=O)CS | C[CH]NS(=O)(=O)CS + [H] | 4.080 |
| methylthio | CSCNS(=O)(=O)CS | CS[CH]NS(=O)(=O)CS + [H] | 4.080 |
| acetamido | CC(=O)NCNS(=O)(=O)CS | CC(=O)N[CH]NS(=O)(=O)CS + [H] | 4.089 |
| ethyl | CCCNS(=O)(=O)CS | CC[CH]NS(=O)(=O)CS + [H] | 4.093 |
| hydroxymethyl | O=S(=O)(CS)NCCO | O=S(=O)(CS)N[CH]CO + [H] | 4.134 |
| tert-butyl | CC(C)(C)CNS(=O)(=O)CS | CC(C)(C)[CH]NS(=O)(=O)CS + [H] | 4.137 |
| hydroxy | O=S(=O)(CS)NCO | O=S(=O)(CS)N[CH]O + [H] | 4.229 |

| substituent | molecule | product | bond dissociation enthalpy (eV) |
| --- | --- | --- | --- |
| 4-aminophenyl | C#CCCC(C#N)c1ccc(N)cc1 | C#CC[CH2] + N#C[CH]c1ccc(N)cc1 | 3.091 |
| 4-cyanophenyl | C#CCCC(C#N)c1ccc(C#N)cc1 | C#CC[CH2] + N#C[CH]c1ccc(C#N)cc1 | 3.185 |
| methylthio | C#CCCC(C#N)SC | C#CC[CH2] + CS[CH]C#N | 3.251 |
| hydroxy | C#CCCC(O)C#N | C#CC[CH2] + N#C[CH]O | 3.466 |
| isopropyl | C#CCCC(C#N)C(C)C | C#CC[CH2] + CC(C)[CH]C#N | 3.623 |
| H | C#CCCCC#N | C#CC[CH2] + [CH2]C#N | 3.669 |